**Computed bonds broken and formed (isolated molecules, 298.15 K, bond dissociation enthalpies in kJ/mol, ±2 kJ/mol)**

CC(C)CNc1ccccc1 + N -> Nc1ccccc1 + CC(C)CN; broken C-N in CC(C)CNc1ccccc1 418.4, N-H in N 448.6; formed C-N in Nc1ccccc1 434.9, N-H in CC(C)CN 414.6; ΔH 867.0 - 849.5 = 17.5 kJ/mol